# Computed molecules in contact (gas phase, best geometry found, against the relaxed molecules far apart, ±0.1 kcal/mol)

pair: binding energy (kcal/mol)
C=CC=S with CC(C)=O: 4.7
OC[C@@H](Cl)CF with Cc1ccccc1: 5.7
N[C@@H](O)CCCl with Nc1ccccc1: 5.8